# Reaction energies, calculated (isolated molecules, 298.15 K, from a machine-learned potential, ±3 kJ/mol)

{"reaction": "C=CC(N)(C#N)CS(C)(=O)=O + Br ⇌ CC(Br)C(N)(C#N)CS(C)(=O)=O", "type": "addition of hydrogen bromide to the C=C bond", "delta_h_kj_per_mol": -83.2, "gibbs_energy_of_reaction_kj_per_mol": -36.6}
{"reaction": "C=CC(N)(C#N)CS(C)(=O)=O + Cl ⇌ CS(=O)(=O)CC(N)(C#N)CCCl", "type": "addition of hydrogen chloride to the C=C bond", "delta_h_kj_per_mol": -62.3, "gibbs_energy_of_reaction_kj_per_mol": -16.0}
{"reaction": "C=C(c1ccco1)C1CO1 + Br ⇌ BrCC(c1ccco1)C1CO1", "type": "addition of hydrogen bromide to the C=C bond", "delta_h_kj_per_mol": -52.5, "gibbs_energy_of_reaction_kj_per_mol": -8.5}
{"reaction": "C=C(c1ccco1)C1CO1 + O[N+](=O)[O-] ⇌ C=C(c1occc1[N+](=O)[O-])C1CO1 + O", "type": "nitration of the aromatic ring with nitric acid", "delta_h_kj_per_mol": -98.2, "gibbs_energy_of_reaction_kj_per_mol": -90.9}
{"reaction": "O=C(CCl)Nc1cccc(C(=O)O)c1 + ClCl ⇌ O=C(CCl)Nc1cc(C(=O)O)ccc1Cl + Cl", "type": "chlorination of the aromatic ring", "delta_h_kj_per_mol": -121.2, "gibbs_energy_of_reaction_kj_per_mol": -118.3}
{"reaction": "O=C(CCl)Nc1cccc(C(=O)O)c1 + O[N+](=O)[O-] ⇌ O=C(CCl)Nc1ccc([N+](=O)[O-])c(C(=O)O)c1 + O", "type": "nitration of the aromatic ring with nitric acid", "delta_h_kj_per_mol": -94.1, "gibbs_energy_of_reaction_kj_per_mol": -87.0}
{"reaction": "C=CC(CF)CC(C=C)c1ccco1 + ClCl ⇌ C=CC(CC(C=C)C(F)Cl)c1ccco1 + Cl", "type": "chlorination of a saturated carbon", "delta_h_kj_per_mol": -129.1, "gibbs_energy_of_reaction_kj_per_mol": -125.7}
{"reaction": "C=CC(CF)CC(C=C)c1ccco1 + [H][H] ⇌ C=CC(CF)CC(CC)c1ccco1", "type": "hydrogenation of the C=C bond", "delta_h_kj_per_mol": -120.2, "gibbs_energy_of_reaction_kj_per_mol": -84.3}
{"reaction": "CC(C)c1cc2ccc(O)cc2o1 + O[N+](=O)[O-] ⇌ CC(C)c1cc2ccc(O)c([N+](=O)[O-])c2o1 + O", "type": "nitration of the aromatic ring with nitric acid", "delta_h_kj_per_mol": -127.8, "gibbs_energy_of_reaction_kj_per_mol": -118.5}
{"reaction": "CC(C)c1cc2ccc(O)cc2o1 + ClCl ⇌ CC(C)c1cc2ccc(O)c(Cl)c2o1 + Cl", "type": "chlorination of the aromatic ring", "delta_h_kj_per_mol": -121.9, "gibbs_energy_of_reaction_kj_per_mol": -118.8}
{"reaction": "NCC(=O)OCC=O + C ⇌ CC(=O)OCC=O + CN", "type": "exchange of groups with methane", "delta_h_kj_per_mol": 18.3, "gibbs_energy_of_reaction_kj_per_mol": 9.3}
{"reaction": "NCC(=O)OCC=O + [H][H] ⇌ NCC(=O)OCCO", "type": "hydrogenation of the C=O bond", "delta_h_kj_per_mol": -83.3, "gibbs_energy_of_reaction_kj_per_mol": -46.4}
{"reaction": "C#CCCC(=O)C(=O)CCC(=O)O + ClCl ⇌ C#CCC(Cl)C(=O)C(=O)CCC(=O)O + Cl", "type": "chlorination of a saturated carbon", "delta_h_kj_per_mol": -107.7, "gibbs_energy_of_reaction_kj_per_mol": -105.5}
{"reaction": "C#CCCC(=O)C(=O)CCC(=O)O + CO ⇌ C#CCCC(=O)C(=O)CCC(=O)OC + O", "type": "esterification with methanol", "delta_h_kj_per_mol": -23.9, "gibbs_energy_of_reaction_kj_per_mol": -19.2}
{"reaction": "O=C(C=CC1CO1)OCCCO + BrBr ⇌ O=C(OCCCO)C(Br)C(Br)C1CO1", "type": "addition of bromine to the C=C bond", "delta_h_kj_per_mol": -97.7, "gibbs_energy_of_reaction_kj_per_mol": -46.9}
{"reaction": "O=C(C=CC1CO1)OCCCO + ClCl ⇌ O=C(C=CC1(Cl)CO1)OCCCO + Cl", "type": "chlorination of a saturated carbon", "delta_h_kj_per_mol": -114.7, "gibbs_energy_of_reaction_kj_per_mol": -116.0}